**Bonds broken and formed, computed (isolated molecules, 298.15 K, bond dissociation enthalpies in kJ/mol, ±2 kJ/mol)**

CSC1CCCCC1=O + C -> CC1CCCCC1=O + CS: ΔH 8.7 kJ/mol
  broken: C-S in CSC1CCCCC1=O 272.6, C-H in C 438.0
  formed: C-C in CC1CCCCC1=O 341.6, S-H in CS 360.3

NC1CC(O)CCC1=O + F -> NF + O=C1CCC(O)CC1: ΔH 227.5 kJ/mol
  broken: N-C in NC1CC(O)CCC1=O 334.2, F-H in F 570.3
  formed: N-F in NF 291.8, C-H in O=C1CCC(O)CC1 385.2